Enthalpies of isomers, computed (isolated molecules, 298.15 K)

**C10H11BN4O4S (±1.3 kJ/mol)**

isomer: enthalpy above the lowest of these (kJ/mol)
- CS(=O)(=O)/C(=C/c1ccc(B(O)O)cc1)n1ncnn1: 0.0
- CS(=O)(=O)/C(=C\c1ccc(B(O)O)cc1)n1ncnn1: 21.9

**C9H14O3S (±1 kJ/mol)**

- C[S@@](=O)[C@H](O)/C=C\C(=O)C1CCC1: 0.0
- C[S@@](=O)[C@@H](O)/C=C/C(=O)C1CCC1: 4.1
- C[S@@](=O)[C@H](O)/C=C/C(=O)C1CCC1: 8.4
- C[S@@](=O)[C@@H](O)/C=C\C(=O)C1CCC1: 9.0

**C6H11F3O2 (±2 kJ/mol)**

- CC(C)C(O)(O)CC(F)(F)F: 0.0
- CC(C)C[C@@H](O)OC(F)(F)F: 14.7
- CC(C)CC(O)(O)C(F)(F)F: 16.6
- CC[C@@H](O)[C@@H](O)CC(F)(F)F: 28.0
- CC[C@@](O)(CC(F)(F)F)OC: 50.6
- CC[C@@H](CO)COC(F)(F)F: 54.7
- OCC[C@@H](CO)CC(F)(F)F: 56.5
- OCCC[C@@H](CO)C(F)(F)F: 59.0
- CC(C)COCOC(F)(F)F: 67.9
- COC[C@@H](CO)CC(F)(F)F: 92.4
- COCCCCOC(F)(F)F: 96.3
- CCCOCOCC(F)(F)F: 112.2

**C21H18N2O (±4 kJ/mol)**

- Nc1ccccc1/C=C(\NC(=O)c1ccccc1)c1ccccc1: 0.0
- O[C@@H](c1ccc2ccccc2c1)[C@H](c1cccnc1)c1cc[nH]c1: 41.9
- O=C(Nc1cccnc1)c1cc(/C=C/C2CC2)cc2ccccc12: 106.2